Calculated electron affinities of radicals (gas phase, 298.15 K, ±1.9 kJ/mol):

| radical | anion | electron affinity (kJ/mol) |
| --- | --- | --- |
| CC1(F)CC[N]CC1 | CC1(F)CC[N-]CC1 | 97 |